Bond dissociation enthalpies of O=[N+]([O-])c1ccnc(CO)c1, computed (isolated molecules, 298.15 K, machine-learned potential, ±0.5 kcal/mol):

bond: radicals formed | bond dissociation enthalpy (kcal/mol)
- C-C: O=[N+]([O-])c1c[c]ncc1 + [CH2]O | 98.3
- C-O: [CH2]c1cc([N+](=O)[O-])ccn1 + hydroxyl radical, [OH] | 83.9
- C-H: O=[N+]([O-])c1[c]cnc(CO)c1 + hydrogen atom, [H] | 117.1
- C-H: O=[N+]([O-])c1c[c]nc(CO)c1 + hydrogen atom, [H] | 109.5
- C-H: O=[N+]([O-])c1ccnc([CH]O)c1 + hydrogen atom, [H] | 78.6
- O-H: [O]Cc1cc([N+](=O)[O-])ccn1 + hydrogen atom, [H] | 106.3
- C-H: O=[N+]([O-])c1[c]c(CO)ncc1 + hydrogen atom, [H] | 116.3
- C-N: O=[N+][O-] + OCc1c[c]ccn1 | 70.2